Calculated conformers (gas phase, atoms numbered as in the SMILES, hydrogens last, ±0.4 kJ/mol)

**COC(=O)[C@H]1COC(=O)C1**

{"conformer": "1", "shape": "C1-O2-C3-O4 0°; O2-C3-C5-C6 88°", "energy_above_the_lowest_kj_per_mol": 0.0}
{"conformer": "2", "shape": "C1-O2-C3-O4 -1°; O2-C3-C5-C6 164°", "energy_above_the_lowest_kj_per_mol": 1.0}
{"conformer": "3", "shape": "C1-O2-C3-O4 1°; O2-C3-C5-C6 71°", "energy_above_the_lowest_kj_per_mol": 2.0}
{"conformer": "4", "shape": "C1-O2-C3-O4 0°; O2-C3-C5-C6 -170°", "energy_above_the_lowest_kj_per_mol": 2.9}
{"conformer": "5", "shape": "C1-O2-C3-O4 0°; O2-C3-C5-C6 -130°", "energy_above_the_lowest_kj_per_mol": 4.1}

**CC(C)/C=C/C(=O)OCC1CC1**

{"conformer": "1", "shape": "C1-C2-C4-C5 -122°; C4-C5-C6-O7 -1°; C5-C6-O8-C9 178°; C6-O8-C9-C10 -94°; O8-C9-C10-C11 85°", "energy_above_the_lowest_kj_per_mol": 0.0}
{"conformer": "2", "shape": "C1-C2-C4-C5 -121°; C4-C5-C6-O7 -1°; C5-C6-O8-C9 -180°; C6-O8-C9-C10 -79°; O8-C9-C10-C11 -146°", "energy_above_the_lowest_kj_per_mol": 0.3}
{"conformer": "3", "shape": "C1-C2-C4-C5 2°; C4-C5-C6-O7 -1°; C5-C6-O8-C9 178°; C6-O8-C9-C10 -94°; O8-C9-C10-C11 86°", "energy_above_the_lowest_kj_per_mol": 0.5}
{"conformer": "4", "shape": "C1-C2-C4-C5 118°; C4-C5-C6-O7 175°; C5-C6-O8-C9 177°; C6-O8-C9-C10 -94°; O8-C9-C10-C11 85°", "energy_above_the_lowest_kj_per_mol": 2.3}
{"conformer": "5", "shape": "C1-C2-C4-C5 -119°; C4-C5-C6-O7 179°; C5-C6-O8-C9 -179°; C6-O8-C9-C10 179°; O8-C9-C10-C11 82°", "energy_above_the_lowest_kj_per_mol": 2.9}

**CC(C)/C=C\C(=O)OCC1CC1**

{"conformer": "1", "shape": "C1-C2-C4-C5 -129°; C4-C5-C6-O7 -6°; C5-C6-O8-C9 -178°; C6-O8-C9-C10 94°; O8-C9-C10-C11 -155°", "energy_above_the_lowest_kj_per_mol": 0.0}
{"conformer": "2", "shape": "C1-C2-C4-C5 -113°; C4-C5-C6-O7 8°; C5-C6-O8-C9 -179°; C6-O8-C9-C10 95°; O8-C9-C10-C11 -85°", "energy_above_the_lowest_kj_per_mol": 0.1}
{"conformer": "3", "shape": "C1-C2-C4-C5 -109°; C4-C5-C6-O7 10°; C5-C6-O8-C9 179°; C6-O8-C9-C10 -179°; O8-C9-C10-C11 -151°", "energy_above_the_lowest_kj_per_mol": 0.8}
{"conformer": "4", "shape": "C1-C2-C4-C5 121°; C4-C5-C6-O7 -1°; C5-C6-O8-C9 180°; C6-O8-C9-C10 178°; O8-C9-C10-C11 -37°", "energy_above_the_lowest_kj_per_mol": 4.2}
{"conformer": "5", "shape": "C1-C2-C4-C5 -137°; C4-C5-C6-O7 153°; C5-C6-O8-C9 177°; C6-O8-C9-C10 -79°; O8-C9-C10-C11 -145°", "energy_above_the_lowest_kj_per_mol": 5.1}

**CC(=O)O/C=C/C=C/C(N)=O**

{"conformer": "1", "shape": "C1-C2-O4-C5 -180°; C2-O4-C5-C6 -179°; C5-C6-C7-C8 180°; C7-C8-C9-N10 -180°; C8-C9-N10-H19 -177°", "energy_above_the_lowest_kj_per_mol": 0.0}
{"conformer": "2", "shape": "C1-C2-O4-C5 -180°; C2-O4-C5-C6 -177°; C5-C6-C7-C8 180°; C7-C8-C9-N10 -19°; C8-C9-N10-H19 -172°", "energy_above_the_lowest_kj_per_mol": 6.1}
{"conformer": "3", "shape": "C1-C2-O4-C5 -179°; C2-O4-C5-C6 -1°; C5-C6-C7-C8 179°; C7-C8-C9-N10 -180°; C8-C9-N10-H19 176°", "energy_above_the_lowest_kj_per_mol": 12.3}
{"conformer": "4", "shape": "C1-C2-O4-C5 -179°; C2-O4-C5-C6 179°; C5-C6-C7-C8 -30°; C7-C8-C9-N10 -179°; C8-C9-N10-H19 12°", "energy_above_the_lowest_kj_per_mol": 12.8}

**CC(=O)O/C=C/C=C\C(N)=O**

{"conformer": "1", "shape": "C1-C2-O4-C5 -180°; C2-O4-C5-C6 180°; C5-C6-C7-C8 -179°; C7-C8-C9-N10 178°; C8-C9-N10-H19 5°", "energy_above_the_lowest_kj_per_mol": 0.0}
{"conformer": "2", "shape": "C1-C2-O4-C5 178°; C2-O4-C5-C6 179°; C5-C6-C7-C8 177°; C7-C8-C9-N10 -37°; C8-C9-N10-H19 -22°", "energy_above_the_lowest_kj_per_mol": 10.3}
{"conformer": "3", "shape": "C1-C2-O4-C5 -175°; C2-O4-C5-C6 43°; C5-C6-C7-C8 -177°; C7-C8-C9-N10 -174°; C8-C9-N10-H19 13°", "energy_above_the_lowest_kj_per_mol": 18.6}
{"conformer": "4", "shape": "C1-C2-O4-C5 180°; C2-O4-C5-C6 -41°; C5-C6-C7-C8 -169°; C7-C8-C9-N10 33°; C8-C9-N10-H19 172°", "energy_above_the_lowest_kj_per_mol": 20.6}

**CC(=O)O/C=C\C=C/C(N)=O**

{"conformer": "1", "shape": "C1-C2-O4-C5 179°; C2-O4-C5-C6 179°; C5-C6-C7-C8 -180°; C7-C8-C9-N10 179°; C8-C9-N10-H19 178°", "energy_above_the_lowest_kj_per_mol": 0.0}
{"conformer": "2", "shape": "C1-C2-O4-C5 179°; C2-O4-C5-C6 178°; C5-C6-C7-C8 176°; C7-C8-C9-N10 -37°; C8-C9-N10-H19 -169°", "energy_above_the_lowest_kj_per_mol": 8.7}